Bond lengths and angles, calculated (isolated molecules, atoms numbered as in the SMILES, hydrogens last)

C=C[C@H](CC#N)C[C@@H](C=C)CCl:

| bond | length (Å) |
| --- | --- |
| C1=C2 | 1.331 |
| C2-C3 | 1.500 |
| C3-C4 | 1.540 |
| C4-C5 | 1.463 |
| C5#N6 | 1.156 |
| C3-C7 | 1.531 |
| C7-C8 | 1.530 |
| C8-C9 | 1.500 |
| C9=C10 | 1.332 |
| C8-C11 | 1.525 |
| C11-Cl12 | 1.791 |

| angle | value (degrees) |
| --- | --- |
| C1-C2-C3 | 124.1 |
| C2-C3-C4 | 110.5 |
| C2-C3-C7 | 110.0 |
| C4-C3-C7 | 112.3 |
| C3-C4-C5 | 112.0 |
| C4-C5-N6 | 177.7 |
| C3-C7-C8 | 114.7 |
| C7-C8-C9 | 112.0 |
| C7-C8-C11 | 110.9 |
| C9-C8-C11 | 111.8 |
| C8-C9-C10 | 124.2 |
| C8-C11-Cl12 | 112.8 |

C=C[C@@H](CCl)C[C@H](C=C)N(C)C:

| bond | length (Å) |
| --- | --- |
| C1=C2 | 1.332 |
| C2-C3 | 1.501 |
| C3-C4 | 1.522 |
| C4-Cl5 | 1.791 |
| C3-C6 | 1.528 |
| C6-C7 | 1.528 |
| C7-C8 | 1.506 |
| C8=C9 | 1.332 |
| C7-N10 | 1.469 |
| N10-C11 | 1.451 |
| N10-C12 | 1.453 |

| angle | value (degrees) |
| --- | --- |
| C1-C2-C3 | 124.3 |
| C2-C3-C4 | 108.3 |
| C2-C3-C6 | 110.8 |
| C4-C3-C6 | 111.6 |
| C3-C4-Cl5 | 112.0 |
| C3-C6-C7 | 113.2 |
| C6-C7-C8 | 110.0 |
| C6-C7-N10 | 111.0 |
| C8-C7-N10 | 114.1 |
| C7-C8-C9 | 123.9 |
| C7-N10-C11 | 111.5 |
| C7-N10-C12 | 114.3 |
| C11-N10-C12 | 110.5 |

C=C[C@@H](CCl)C[C@@H](C=C)OC(C)=O:

| bond | length (Å) |
| --- | --- |
| C1=C2 | 1.332 |
| C2-C3 | 1.500 |
| C3-C4 | 1.526 |
| C4-Cl5 | 1.794 |
| C3-C6 | 1.531 |
| C6-C7 | 1.520 |
| C7-C8 | 1.494 |
| C8=C9 | 1.331 |
| C7-O10 | 1.452 |
| O10-C11 | 1.343 |
| C11-C12 | 1.500 |
| C11=O13 | 1.206 |

| angle | value (degrees) |
| --- | --- |
| C1-C2-C3 | 124.1 |
| C2-C3-C4 | 111.3 |
| C2-C3-C6 | 110.0 |
| C4-C3-C6 | 113.2 |
| C3-C4-Cl5 | 112.4 |
| C3-C6-C7 | 114.7 |
| C6-C7-C8 | 111.9 |
| C6-C7-O10 | 108.1 |
| C8-C7-O10 | 106.8 |
| C7-C8-C9 | 123.0 |
| C7-O10-C11 | 117.9 |
| O10-C11-C12 | 110.6 |
| O10-C11-O13 | 124.4 |
| C12-C11-O13 | 125.0 |

C=C[C@@H](CCl)C[C@H](C=C)OC(C)=O:

| bond | length (Å) |
| --- | --- |
| C1=C2 | 1.332 |
| C2-C3 | 1.501 |
| C3-C4 | 1.523 |
| C4-Cl5 | 1.789 |
| C3-C6 | 1.529 |
| C6-C7 | 1.517 |
| C7-C8 | 1.495 |
| C8=C9 | 1.331 |
| C7-O10 | 1.450 |
| O10-C11 | 1.348 |
| C11-C12 | 1.500 |
| C11=O13 | 1.203 |

| angle | value (degrees) |
| --- | --- |
| C1-C2-C3 | 124.4 |
| C2-C3-C4 | 108.2 |
| C2-C3-C6 | 111.0 |
| C4-C3-C6 | 111.4 |
| C3-C4-Cl5 | 112.2 |
| C3-C6-C7 | 113.2 |
| C6-C7-C8 | 112.2 |
| C6-C7-O10 | 106.0 |
| C8-C7-O10 | 109.2 |
| C7-C8-C9 | 123.1 |
| C7-O10-C11 | 116.0 |
| O10-C11-C12 | 110.6 |
| O10-C11-O13 | 124.1 |
| C12-C11-O13 | 125.3 |